## Calculated bond dissociation enthalpies (gas phase, 298.15 K, some bonds left out, machine-learned potential, ±2 kJ/mol)

### CC(=O)Nc1nc(CN)cs1

bond  radicals formed                               bond dissociation enthalpy (kJ/mol)
C-H   CC(=O)Nc1nc(CN)[c]s1 + hydrogen atom, [H]     495.4
C-N   CC([NH])=O + NCc1cs[c]n1                      470.5
N-H   CC(=O)Nc1nc(C[NH])cs1 + hydrogen atom, [H]    420.5
C-C   CC(=O)Nc1n[c]cs1 + [CH2]N                     415.8
C-H   [CH2]C(=O)Nc1nc(CN)cs1 + hydrogen atom, [H]   409.1
N-H   CC(=O)[N]c1nc(CN)cs1 + hydrogen atom, [H]     396.3
C-C   methyl radical, [CH3] + NCc1csc(N[C]=O)n1     379.2
C-N   acetyl radical, C[C]=O + [NH]c1nc(CN)cs1      338.7
C-H   CC(=O)Nc1nc([CH]N)cs1 + hydrogen atom, [H]    337.1
C-N   [CH2]c1csc(NC(C)=O)n1 + amino radical, [NH2]  310.1

### CC(=O)Nc1nc(CO)cs1

bond  radicals formed                                 bond dissociation enthalpy (kJ/mol)
C-H   CC(=O)Nc1nc(CO)[c]s1 + hydrogen atom, [H]       496.9
C-N   CC([NH])=O + OCc1cs[c]n1                        472.4
O-H   CC(=O)Nc1nc(C[O])cs1 + hydrogen atom, [H]       441.3
C-C   CC(=O)Nc1n[c]cs1 + [CH2]O                       431.4
C-H   [CH2]C(=O)Nc1nc(CO)cs1 + hydrogen atom, [H]     409.3
N-H   CC(=O)[N]c1nc(CO)cs1 + hydrogen atom, [H]       393.7
C-C   methyl radical, [CH3] + O=[C]Nc1nc(CO)cs1       380.2
C-O   [CH2]c1csc(NC(C)=O)n1 + hydroxyl radical, [OH]  343.5
C-H   CC(=O)Nc1nc([CH]O)cs1 + hydrogen atom, [H]      342.7
C-N   acetyl radical, C[C]=O + [NH]c1nc(CO)cs1        337.6

### CC(=O)Nc1nc(Cc2ccccc2)cs1

bond  radicals formed                                     bond dissociation enthalpy (kJ/mol)
C-H   CC(=O)Nc1nc(Cc2ccccc2)[c]s1 + hydrogen atom, [H]    497.8
C-H   CC(=O)Nc1nc(Cc2cc[c]cc2)cs1 + hydrogen atom, [H]    472.4
C-H   CC(=O)Nc1nc(Cc2[c]cccc2)cs1 + hydrogen atom, [H]    471.9
C-H   CC(=O)Nc1nc(Cc2c[c]ccc2)cs1 + hydrogen atom, [H]    471.0
C-N   CC([NH])=O + [c]1nc(Cc2ccccc2)cs1                   470.1
C-H   [CH2]C(=O)Nc1nc(Cc2ccccc2)cs1 + hydrogen atom, [H]  412.3
C-C   CC(=O)Nc1n[c]cs1 + benzyl radical, [CH2]c1ccccc1    397.0
N-H   CC(=O)[N]c1nc(Cc2ccccc2)cs1 + hydrogen atom, [H]    394.6
C-C   [CH2]c1csc(NC(C)=O)n1 + phenyl radical, [c]1ccccc1  383.0
C-C   methyl radical, [CH3] + O=[C]Nc1nc(Cc2ccccc2)cs1    378.5
C-H   CC(=O)Nc1nc([CH]c2ccccc2)cs1 + hydrogen atom, [H]   341.6
C-N   acetyl radical, C[C]=O + [NH]c1nc(Cc2ccccc2)cs1     336.6

### CC(=O)Nc1nc(N(C)C)cs1

bond  radicals formed                                 bond dissociation enthalpy (kJ/mol)
C-N   CC([NH])=O + CN(C)c1cs[c]n1                     469.8
C-H   CC(=O)Nc1nc(N(C)C)[c]s1 + hydrogen atom, [H]    462.7
C-N   CC(=O)Nc1n[c]cs1 + C[N]C                        417.9
C-H   [CH2]C(=O)Nc1nc(N(C)C)cs1 + hydrogen atom, [H]  408.4
C-H   [CH2]N(C)c1csc(NC(C)=O)n1 + hydrogen atom, [H]  383.5
C-C   methyl radical, [CH3] + CN(C)c1csc(N[C]=O)n1    377.8
N-H   CC(=O)[N]c1nc(N(C)C)cs1 + hydrogen atom, [H]    365.8
C-N   acetyl radical, C[C]=O + CN(C)c1csc([NH])n1     317.9
C-N   C[N]c1csc(NC(C)=O)n1 + methyl radical, [CH3]    288.2

### CC(=O)Nc1nc(N)cs1

bond  radicals formed                             bond dissociation enthalpy (kJ/mol)
C-H   CC(=O)Nc1nc(N)[c]s1 + hydrogen atom, [H]    475.2
C-N   CC([NH])=O + Nc1cs[c]n1                     472.3
C-N   CC(=O)Nc1n[c]cs1 + amino radical, [NH2]     447.7
C-H   [CH2]C(=O)Nc1nc(N)cs1 + hydrogen atom, [H]  408.3
C-C   methyl radical, [CH3] + Nc1csc(N[C]=O)n1    378.3
N-H   CC(=O)[N]c1nc(N)cs1 + hydrogen atom, [H]    369.2
N-H   CC(=O)Nc1nc([NH])cs1 + hydrogen atom, [H]   365.9
C-N   acetyl radical, C[C]=O + [NH]c1nc(N)cs1     317.4

### CC(=O)Nc1nc(O)cs1

bond  radicals formed                             bond dissociation enthalpy (kJ/mol)
C-H   CC(=O)Nc1nc(O)[c]s1 + hydrogen atom, [H]    501.8
C-O   CC(=O)Nc1n[c]cs1 + hydroxyl radical, [OH]   481.8
C-N   CC([NH])=O + Oc1cs[c]n1                     474.4
C-H   [CH2]C(=O)Nc1nc(O)cs1 + hydrogen atom, [H]  408.6
C-C   methyl radical, [CH3] + O=[C]Nc1nc(O)cs1    379.8
N-H   CC(=O)[N]c1nc(O)cs1 + hydrogen atom, [H]    375.0
O-H   CC(=O)Nc1nc([O])cs1 + hydrogen atom, [H]    343.0
C-N   acetyl radical, C[C]=O + [NH]c1nc(O)cs1     320.1

### CC(=O)Nc1nc(OC(C)=O)cs1

bond  radicals formed                                   bond dissociation enthalpy (kJ/mol)
C-H   CC(=O)Nc1nc(OC(C)=O)[c]s1 + hydrogen atom, [H]    497.1
C-N   CC([NH])=O + CC(=O)Oc1cs[c]n1                     474.8
C-O   CC(=O)Nc1n[c]cs1 + CC([O])=O                      428.2
C-H   [CH2]C(=O)Oc1csc(NC(C)=O)n1 + hydrogen atom, [H]  410.3
C-H   [CH2]C(=O)Nc1nc(OC(C)=O)cs1 + hydrogen atom, [H]  409.0
C-C   CC(=O)Nc1nc(O[C]=O)cs1 + methyl radical, [CH3]    393.5
N-H   CC(=O)[N]c1nc(OC(C)=O)cs1 + hydrogen atom, [H]    393.1
C-C   methyl radical, [CH3] + CC(=O)Oc1csc(N[C]=O)n1    380.2
C-N   acetyl radical, C[C]=O + CC(=O)Oc1csc([NH])n1     335.3
C-O   CC(=O)Nc1nc([O])cs1 + acetyl radical, C[C]=O      289.6

### CC(=O)Nc1nc(S)cs1

bond  radicals formed                             bond dissociation enthalpy (kJ/mol)
C-H   CC(=O)Nc1nc(S)[c]s1 + hydrogen atom, [H]    499.1
C-H   [CH2]C(=O)Nc1nc(S)cs1 + hydrogen atom, [H]  409.0
N-H   CC(=O)[N]c1nc(S)cs1 + hydrogen atom, [H]    387.1
C-C   methyl radical, [CH3] + O=[C]Nc1nc(S)cs1    380.6
C-S   CC(=O)Nc1n[c]cs1 + sulfanyl radical, [SH]   374.8
C-N   acetyl radical, C[C]=O + [NH]c1nc(S)cs1     331.4
S-H   CC(=O)Nc1nc([S])cs1 + hydrogen atom, [H]    330.3